## Enthalpies of isomers, calculated (gas phase, 298.15 K)

### C8H10 (±0.18 kcal/mol)

isomer: enthalpy above the lowest of these (kcal/mol)
- C=C/C(C)=C\C#CC: 0.5
- C=C/C(C)=C/C#CC: 0.0

### C14H14N6O3 (±1 kcal/mol)

- Cc1cc(C(=O)O[C@]23CO[C@@H](C#CC#N)[C@H]2CNCN3)nnn1: 103.5
- CNc1nncc(/N=C/c2ccccc2[N+](=O)[O-])c1NC(C)=O: 86.6
- CC(=O)N/C(=N\c1cncc(C(C)=O)n1)c1cncn1C(C)=O: 0.0

### C5H6N4O3 (±0.5 kcal/mol)

- C[C@H](Oc1ncncn1)[N+](=O)[O-]: 82.1
- NC(=O)c1noc(C/C=N\O)n1: 70.6
- CC(=O)Nc1ncc([N+](=O)[O-])[nH]1: 66.6
- COC(=O)c1nnn(C(C)=O)n1: 51.1
- CC(=O)Nc1[nH]nnc1OC=O: 34.0
- Cn1nc(C(=O)O)nc1C(N)=O: 0.0

### C12H19NO2S (±0.3 kcal/mol)

- C#C[C@H]1C[C@@H]2CCC[C@H]2C[C@@H](S(N)(=O)=O)C1: 1.3
- C#C[C@H]1C[C@H]2CCC[C@@H]2C[C@@H](S(N)(=O)=O)C1: 1.0
- C#C[C@H]1C[C@@H]2CCC[C@H]2C[C@H](S(N)(=O)=O)C1: 0.5
- C#C[C@H]1C[C@@H]2CCC[C@@H]2C[C@H](S(N)(=O)=O)C1: 0.0